## Conformers of N[C@H](Cl)C(=O)NCO (computed, gas phase, atoms numbered as in the SMILES, hydrogens last, ±0.4 kJ/mol)

| conformer | shape | relative energy (kJ/mol) |
| --- | --- | --- |
| 1 | H9-N1-C2-Cl3 -52°; N1-C2-C4-O5 23°; C2-C4-N6-C7 -172°; C4-N6-C7-O8 65°; N6-C7-O8-H15 -69° | 0.0 |
| 2 | H9-N1-C2-Cl3 52°; N1-C2-C4-O5 154°; C2-C4-N6-C7 179°; C4-N6-C7-O8 -66°; N6-C7-O8-H15 69° | 6.9 |
| 3 | H9-N1-C2-Cl3 -54°; N1-C2-C4-O5 21°; C2-C4-N6-C7 -18°; C4-N6-C7-O8 -89°; N6-C7-O8-H15 70° | 7.5 |
| 4 | H9-N1-C2-Cl3 -63°; N1-C2-C4-O5 -86°; C2-C4-N6-C7 -175°; C4-N6-C7-O8 67°; N6-C7-O8-H15 -68° | 8.7 |
| 5 | H9-N1-C2-Cl3 -170°; N1-C2-C4-O5 -149°; C2-C4-N6-C7 -179°; C4-N6-C7-O8 65°; N6-C7-O8-H15 -68° | 15.0 |

15
N[C@H](Cl)C(=O)NCO conformer 1, 0.0 kJ/mol
N -1.8493 1.1447 1.4665
C -1.3503 -0.0239 0.8917
Cl -0.7409 -1.3037 2.0979
C -0.1285 0.3012 0.0423
O 0.5275 1.3067 0.2446
N 0.1649 -0.5903 -0.9332
C 1.4091 -0.4203 -1.6546
O 2.5431 -0.5970 -0.8524
H -2.5512 0.9812 2.1696
H -1.1036 1.7372 1.8047
H -2.1108 -0.5643 0.3385
H -0.2159 -1.5171 -0.8429
H 1.4491 -1.1714 -2.4365
H 1.3933 0.5738 -2.0981
H 2.5636 0.1433 -0.2381

15
N[C@H](Cl)C(=O)NCO conformer 2, 6.9 kJ/mol
N -1.6868 1.3615 0.1318
C -0.3123 1.6108 0.4272
Cl 0.3760 3.0330 -0.4339
C 0.5607 0.3811 0.1389
O 1.7430 0.4536 -0.1358
N -0.0894 -0.7950 0.2836
C 0.6352 -2.0170 0.0190
O 1.0069 -2.1494 -1.3256
H -1.8332 1.3168 -0.8688
H -2.2718 2.0998 0.4951
H -0.2112 1.8419 1.4850
H -1.0925 -0.7744 0.3478
H -0.0135 -2.8534 0.2579
H 1.5124 -2.0323 0.6651
H 1.6764 -1.4770 -1.4871

15
N[C@H](Cl)C(=O)NCO conformer 3, 7.5 kJ/mol
N 1.9484 -1.5559 0.2233
C 0.8367 -0.7518 0.4125
Cl -0.7158 -1.6781 0.9670
C 0.4313 -0.1180 -0.9169
O 0.7949 -0.6295 -1.9560
N -0.3067 1.0222 -0.8767
C -1.0622 1.5340 0.2426
O -2.3794 1.0621 0.2905
H 2.1903 -2.1290 1.0141
H 1.9049 -2.0684 -0.6462
H 0.9729 -0.0496 1.2251
H -0.6162 1.3119 -1.7922
H -0.5225 1.3118 1.1615
H -1.1334 2.6122 0.1356
H -2.3433 0.1261 0.5157

15
N[C@H](Cl)C(=O)NCO conformer 4, 8.7 kJ/mol
N 2.1281 -0.7447 -0.6329
C 1.3159 0.3357 -1.0276
Cl 1.8758 1.9714 -0.3677
C -0.1308 0.0708 -0.6197
O -0.8536 -0.5693 -1.3642
N -0.5231 0.4891 0.5982
C -1.8590 0.1531 1.0460
O -2.0199 -1.2205 1.2532
H 3.0714 -0.6651 -0.9804
H 2.1407 -0.8820 0.3672
H 1.3430 0.4623 -2.1029
H 0.0899 1.0625 1.1500
H -2.0310 0.6490 1.9955
H -2.5687 0.5170 0.3028
H -1.9788 -1.6292 0.3824